# Computed molecules in contact (isolated molecules, best geometry found, against the relaxed molecules far apart, ±0.1 kcal/mol)

pair: energy gained on contact (kcal/mol)
C#CNC(=O)O with C=O (formaldehyde): 10.6